Bond strengths of COC(=O)CNS(=O)(=O)CC1CC1 (computed, gas phase, 298.15 K, ±2 kJ/mol)

bond: radicals formed; bond dissociation enthalpy (kJ/mol)
C-H: COC(=O)CNS(=O)(=O)CC1[CH]C1 + [H]; 456.2
C-H: COC(=O)CNS(=O)(=O)C[C]1CC1 + [H]; 450.7
N-H: COC(=O)C[N]S(=O)(=O)CC1CC1 + [H]; 435.4
C-O: C[O] + O=[C]CNS(=O)(=O)CC1CC1; 424.2
C-C: [CH2]S(=O)(=O)NCC(=O)OC + [CH]1CC1; 423.9
C-H: [CH2]OC(=O)CNS(=O)(=O)CC1CC1 + [H]; 418.6
C-H: COC(=O)CNS(=O)(=O)[CH]C1CC1 + [H]; 410.5
C-O: [CH3] + [O]C(=O)CNS(=O)(=O)CC1CC1; 374.5
C-C: CO[C]=O + [CH2]NS(=O)(=O)CC1CC1; 371.9
C-H: COC(=O)[CH]NS(=O)(=O)CC1CC1 + [H]; 356.9
C-N: [CH2]C(=O)OC + [NH]S(=O)(=O)CC1CC1; 351.9
N-S: COC(=O)C[NH] + O=[S](=O)CC1CC1; 309.5
C-S: COC(=O)CN[S](=O)=O + [CH2]C1CC1; 302.3